Reaction enthalpies from bond strengths, computed (gas phase, 298.15 K, bond dissociation enthalpies in kcal/mol, ±0.5 kcal/mol)

O=C(NCO)OC[N+](=O)[O-] + water (O) → O=C(NCO)OCO + O=[NH+][O-]: ΔH 6.2 kcal/mol
  broken: C-N in O=C(NCO)OC[N+](=O)[O-] 59.3, O-H in water (O) 118.6
  formed: C-O in O=C(NCO)OCO 101.3, N-H in O=[NH+][O-] 70.4